Calculated acidities (isolated molecules, 298.15 K, from a machine-learned potential, ±1.9 kJ/mol)

**CS(=O)c1cncs1**

ion formed: atom; deprotonation enthalpy (kJ/mol)
[CH2-]S(=O)c1cncs1: C; 1514.5

**C=CCC(Br)CO**

C=CCC(Br)C[O-]: O; 1519.7

**N#CCCCCCF**

N#C[CH-]CCCCF: C; 1553.7